## Enthalpies of isomers, computed (gas phase, 298.15 K)

### C6H9BrO2 (±0.19 kcal/mol)

| isomer | relative enthalpy (kcal/mol) |
| --- | --- |
| CC[C@@H]1C[C@H](Br)OC1=O | 1.5 |
| CC[C@@H]1C[C@@H](Br)OC1=O | 0.0 |

### C8H11ClNP (±0.5 kcal/mol)

| isomer | relative enthalpy (kcal/mol) |
| --- | --- |
| NCC[P@@H]c1ccc(Cl)cc1 | 7.2 |
| Nc1ccc(C[P@@H]CCl)cc1 | 0.0 |